Electron affinities of radicals, computed (isolated molecules, 298.15 K, from a machine-learned potential, ±1.9 kJ/mol)

| radical | anion | electron affinity (kJ/mol) |
| --- | --- | --- |
| [CH2]C(=O)NCC1CO1 | [CH2-]C(=O)NCC1CO1 | 165.6 |
| CC(=O)[N]CC1CO1 | CC(=O)[N-]CC1CO1 | 279.2 |
| [S]n1ccnn1 | [S-]n1ccnn1 | 275.5 |